Isomers, computed (gas phase, 298.15 K)

C9H15ClN4O4S3 (±0.3 kcal/mol):

isomer	enthalpy above the lowest of these (kcal/mol)
NCC(=O)[C@H](NO)[C@H](Oc1nsnc1Cl)SCC[C@@H](O)S	0.4
NCC(=O)[C@H](NO)[C@H](Oc1nsnc1Cl)SCC[C@H](O)S	0.8
NCC(=O)[C@H](NO)[C@@H](Oc1nsnc1Cl)SCC[C@H](O)S	0.0
NCC(=O)[C@H](NO)[C@@H](Oc1nsnc1Cl)SCC[C@@H](O)S	1.3

C14H17BrF3NO3S2 (±0.3 kcal/mol):

isomer	enthalpy above the lowest of these (kcal/mol)
CC[C@]1(Br)CC[C@H](OC(F)(F)F)S[C@H]1Sc1ccc(O)cc1NO	1.6
CC[C@]1(Br)CC[C@@H](OC(F)(F)F)S[C@H]1Sc1ccc(O)cc1NO	4.6
CC[C@]1(Br)CC[C@H](OC(F)(F)F)S[C@@H]1Sc1ccc(O)cc1NO	1.6
CC[C@]1(Br)CC[C@@H](OC(F)(F)F)S[C@@H]1Sc1ccc(O)cc1NO	0.0

C8H8N4O3S2 (±0.7 kcal/mol):

isomer	enthalpy above the lowest of these (kcal/mol)
O=S(=O)(Nc1nnno1)[C@H]1CCc2ccsc21	21.9
Cn1cccc1NS(=O)(=O)c1nnc(C=O)s1	9.8
O=S(=O)(c1nnsn1)[C@H]1CCCc2ocnc21	4.8
O=S(=O)(COc1nnsn1)Nc1ccccc1	0.0
O=S(=O)(C[C@H](O)c1ccnnc1)c1nncs1	26.5

C10H10FNO2 (±0.6 kcal/mol):

isomer	enthalpy above the lowest of these (kcal/mol)
N#CCC(O)(O)Cc1ccc(F)cc1	0.0
O=C(/C=C(\O)CF)Cc1ccncc1	10.8
CC(=O)C(=O)/C=C/[C@H]1C[C@@H](F)[C@@H]1C#N	42.3
C=Cc1ccc(F)c(C)c1O/C=N\O	58.7
COC(=O)[C@H]1N[C@@H]1c1ccc(F)cc1	20.1
N#Cc1ccc(C(O)(O)CCF)cc1	1.2